## Deprotonation enthalpies (computed, isolated molecules, 298.15 K, from a machine-learned potential, ±2 kJ/mol)

### OCC1CCN(S)CC1

{"ion_formed": "OCC1CCN([S-])CC1", "atom": "S", "deprotonation_enthalpy_kj_per_mol": 1469}
{"ion_formed": "[O-]CC1CCN(S)CC1", "atom": "O", "deprotonation_enthalpy_kj_per_mol": 1552}

### CC(C)C(=O)C=CCO

{"ion_formed": "C[C-](C)C(=O)C=CCO", "atom": "C", "deprotonation_enthalpy_kj_per_mol": 1477}
{"ion_formed": "CC(C)C(=O)C=CC[O-]", "atom": "O", "deprotonation_enthalpy_kj_per_mol": 1522}

### O=[N+]([O-])CC=Cc1ccccc1

{"ion_formed": "O=[N+]([O-])[CH-]C=Cc1ccccc1", "atom": "C", "deprotonation_enthalpy_kj_per_mol": 1405}